Bond lengths and angles of O[C@H](Cc1cccs1)[C@@H](O)c1ccco1, computed (isolated molecules, atoms numbered as in the SMILES, hydrogens last):

{"bond": "O1-C2", "length_angstrom": 1.415}
{"bond": "C2-C3", "length_angstrom": 1.522}
{"bond": "C3-C4", "length_angstrom": 1.495}
{"bond": "C4:C5", "length_angstrom": 1.367}
{"bond": "C5:C6", "length_angstrom": 1.423}
{"bond": "C6:C7", "length_angstrom": 1.364}
{"bond": "C7:S8", "length_angstrom": 1.713}
{"bond": "C2-C9", "length_angstrom": 1.525}
{"bond": "C9-O10", "length_angstrom": 1.433}
{"bond": "C9-C11", "length_angstrom": 1.489}
{"bond": "C11:C12", "length_angstrom": 1.359}
{"bond": "C12:C13", "length_angstrom": 1.431}
{"bond": "C13:C14", "length_angstrom": 1.355}
{"bond": "C14:O15", "length_angstrom": 1.358}
{"bond": "S8:C4", "length_angstrom": 1.722}
{"bond": "O15:C11", "length_angstrom": 1.368}
{"bond": "O1-H16", "length_angstrom": 0.962}
{"bond": "C2-H17", "length_angstrom": 1.096}
{"bond": "C3-H18", "length_angstrom": 1.090}
{"bond": "C3-H19", "length_angstrom": 1.089}
{"bond": "C5-H20", "length_angstrom": 1.081}
{"bond": "C6-H21", "length_angstrom": 1.079}
{"bond": "C7-H22", "length_angstrom": 1.076}
{"bond": "C9-H23", "length_angstrom": 1.093}
{"bond": "O10-H24", "length_angstrom": 0.959}
{"bond": "C12-H25", "length_angstrom": 1.075}
{"bond": "C13-H26", "length_angstrom": 1.075}
{"bond": "C14-H27", "length_angstrom": 1.074}

{"angle": "O1-C2-C3", "value_degrees": 107.1}
{"angle": "O1-C2-C9", "value_degrees": 110.7}
{"angle": "C3-C2-C9", "value_degrees": 113.9}
{"angle": "C2-C3-C4", "value_degrees": 112.9}
{"angle": "C3-C4-C5", "value_degrees": 127.8}
{"angle": "C3-C4-S8", "value_degrees": 121.5}
{"angle": "C5-C4-S8", "value_degrees": 110.6}
{"angle": "C4-C5-C6", "value_degrees": 113.2}
{"angle": "C5-C6-C7", "value_degrees": 112.4}
{"angle": "C6-C7-S8", "value_degrees": 111.4}
{"angle": "C7-S8-C4", "value_degrees": 92.4}
{"angle": "C2-C9-O10", "value_degrees": 104.2}
{"angle": "C2-C9-C11", "value_degrees": 114.3}
{"angle": "O10-C9-C11", "value_degrees": 112.2}